Calculated enthalpies of isomers (gas phase, 298.15 K)

**C9H12BBrO3 (±0.6 kcal/mol)**

| isomer | ΔH relative to the lowest isomer listed (kcal/mol) |
| --- | --- |
| OB(O)[C@H](Br)CCOc1ccccc1 | 0.1 |
| OB(O)CC[C@H](Br)Oc1ccccc1 | 0.0 |

**C10H10O2S (±0.2 kcal/mol)**

| isomer | ΔH relative to the lowest isomer listed (kcal/mol) |
| --- | --- |
| C=C/C=C\C(=O)OCc1cccs1 | 1.6 |
| C=C/C=C/C(=O)OCc1cccs1 | 0.0 |

**C7H12ClNO (±0.2 kcal/mol)**

| isomer | ΔH relative to the lowest isomer listed (kcal/mol) |
| --- | --- |
| CN(C)[C@H](C=O)/C=C\CCl | 0.9 |
| CN(C)[C@H](C=O)/C=C/CCl | 0.0 |

**C6H10O4Si (±0.2 kcal/mol)**

| isomer | ΔH relative to the lowest isomer listed (kcal/mol) |
| --- | --- |
| CC(=O)OCC(=O)/C=C(/O)[SiH3] | 3.8 |
| CC(=O)OCC(=O)/C=C(\O)[SiH3] | 0.0 |

**C10H13NO2S (±0.2 kcal/mol)**

| isomer | ΔH relative to the lowest isomer listed (kcal/mol) |
| --- | --- |
| O=[N+]([O-])[C@@H]1CC[C@H](c2cccs2)CC1 | 1.9 |
| O=[N+]([O-])[C@@H]1CC[C@@H](c2cccs2)CC1 | 0.0 |

**C14H25N5O4 (±1 kcal/mol)**

| isomer | ΔH relative to the lowest isomer listed (kcal/mol) |
| --- | --- |
| CC(C)(C)c1nnc(CC[C@H]2C[C@]3(O)OCN[C@H](NO)[C@@H]3N2)o1 | 15.0 |
| CCOc1nnn([C@H](CN2CC[C@@H](C(=O)O)OC2)C(C)(C)C)n1 | 0.0 |

**C3H6F3O2P (±0.4 kcal/mol)**

| isomer | ΔH relative to the lowest isomer listed (kcal/mol) |
| --- | --- |
| CO[P@H]COC(F)(F)F | 12.3 |
| OCC[P@H]OC(F)(F)F | 0.0 |

**C11H19NO2 (±0.2 kcal/mol)**

| isomer | ΔH relative to the lowest isomer listed (kcal/mol) |
| --- | --- |
| COC(=O)[C@]12CCCCC[C@@H]1NCC2 | 0.8 |
| COC(=O)[C@]12CCCCC[C@H]1NCC2 | 0.0 |